## Tautomers, computed (gas phase, 298.15 K, ±0.02 eV)

tautomer A: tautomer B | ΔH (A to B) (eV) | ΔG (A to B) (eV) | B at equilibrium (%)
- CSC(=S)Cc1ccccc1: CSC(S)=Cc1ccccc1 | 0.363 | 0.339 | <1
- C=CCC(=O)C(=O)O: CC=CC(=O)C(=O)O | -0.234 | -0.234 | >99
- C=CCC(=O)C(=O)O: C=CC=C(O)C(=O)O | -0.099 | -0.072 | 94
- C=NOC(=O)CC(C)C: C=NOC(O)=CC(C)C | 0.945 | 0.946 | <1
- CCCc1cccc(NC(C)=O)c1: CCCc1cccc(N=C(C)O)c1 | 0.427 | 0.462 | <1
- CCCc1cccc(NC(C)=O)c1: C=C(O)Nc1cccc(CCC)c1 | 1.053 | 1.091 | <1
- CC(C)(C)C1CCCC([N+](=O)[O-])O1: CC(C)(C)C1CCCC(=[N+]([O-])O)O1 | 0.608 | 0.587 | <1
- CCOc1cc(N)cc(C(C)(C)C)n1: CCOc1cc(=N)cc(C(C)(C)C)[nH]1 | 0.896 | 0.886 | <1